## Conformers of CP(C)c1ccc(/C=C(/CN)C2CC2)nc1, computed (gas phase, atoms numbered as in the SMILES, hydrogens last, ±0.4 kJ/mol)

{"conformer": "1", "shape": "C1-P2-C4-C5 -134°; C6-C7-C8-C9 -35°; C8-C9-C10-N11 -122°; C9-C10-N11-H28 -64°; C8-C9-C12-C13 -119°", "energy_above_the_lowest_kj_per_mol": 0.0}
{"conformer": "2", "shape": "C1-P2-C4-C5 175°; C6-C7-C8-C9 -34°; C8-C9-C10-N11 -116°; C9-C10-N11-H28 71°; C8-C9-C12-C13 -114°", "energy_above_the_lowest_kj_per_mol": 1.0}
{"conformer": "3", "shape": "C1-P2-C4-C5 -72°; C6-C7-C8-C9 -35°; C8-C9-C10-N11 -116°; C9-C10-N11-H28 70°; C8-C9-C12-C13 -114°", "energy_above_the_lowest_kj_per_mol": 1.2}
{"conformer": "4", "shape": "C1-P2-C4-C5 -75°; C6-C7-C8-C9 -155°; C8-C9-C10-N11 122°; C9-C10-N11-H28 -56°; C8-C9-C12-C13 67°", "energy_above_the_lowest_kj_per_mol": 2.4}
{"conformer": "5", "shape": "C1-P2-C4-C5 -13°; C6-C7-C8-C9 157°; C8-C9-C10-N11 -121°; C9-C10-N11-H28 -60°; C8-C9-C12-C13 -140°", "energy_above_the_lowest_kj_per_mol": 2.5}